A molecule relaxed and distorted: calculated positions (bohr); atoms in the order of the SMILES, hydrogens last

**O=C(Cl)C(=O)Cc1ccccc1**

Relaxed:
{"atoms": ["O", "C", "Cl", "C", "O", "C", "C", "C", "C", "C", "C", "C", "H", "H", "H", "H", "H", "H", "H"],
 "positions": [[-0.699, -5.247, -2.169], [-1.415, -3.649, -3.573], [-4.286, -3.837, -5.204], [0.134, -1.246, -4.184], [-0.388, 0.031, -5.986], [2.229, -0.698, -2.333], [1.086, 0.35, 0.068], [0.226, 2.842, 0.119], [-0.872, 3.823, 2.292], [-1.132, 2.317, 4.431], [-0.292, -0.172, 4.385], [0.807, -1.155, 2.209], [3.262, -2.428, -1.93], [3.479, 0.673, -3.217], [0.423, 4.011, -1.548], [-1.524, 5.759, 2.315], [-1.985, 3.079, 6.122], [-0.494, -1.351, 6.041], [1.441, -3.097, 2.168]]}

0.0141 hartree higher:
{"atoms": ["O", "C", "Cl", "C", "O", "C", "C", "C", "C", "C", "C", "C", "H", "H", "H", "H", "H", "H", "H"],
 "positions": [[-0.699, -5.247, -2.169], [-1.415, -3.649, -3.573], [-4.286, -3.837, -5.204], [0.134, -1.246, -4.184], [-0.388, 0.031, -5.986], [2.229, -0.698, -2.333], [1.086, 0.35, 0.068], [0.208, 2.724, 0.286], [-0.872, 3.823, 2.292], [-1.132, 2.317, 4.431], [-0.292, -0.172, 4.385], [0.807, -1.155, 2.209], [3.262, -2.428, -1.93], [3.479, 0.673, -3.217], [0.423, 4.011, -1.548], [-1.524, 5.759, 2.315], [-1.985, 3.079, 6.122], [-0.494, -1.351, 6.041], [1.441, -3.097, 2.168]]}